A relaxed molecule: calculated positions (pm); atoms in the order of the SMILES, hydrogens last

atom	x (pm)	y (pm)	z (pm)
O1	79.1	15.4	310.2
C2	-12.8	-39.8	254.2
O3	-99.9	-118.3	320.3
O4	-66.8	-122.8	459.8
C5	-44.4	-30.8	110.0
C6	-155.2	-94.2	54.1
C7	-180.6	-80.1	-81.7
C8	-96.4	-3.2	-161.0
C9	14.7	60.0	-105.1
C10	107.1	140.8	-191.4
N11	196.0	47.7	-268.8
O12	304.7	21.2	-220.7
O13	151.1	2.8	-373.1
C14	40.8	45.7	30.6
H15	12.6	-65.2	460.6
H16	-220.7	-153.2	116.2
H17	-266.3	-128.8	-125.8
H18	-115.8	7.3	-266.8
H19	53.2	198.5	-265.7
H20	173.0	203.6	-132.4
H21	126.5	93.4	76.2

Bonds of each atom but hydrogen, with their lengths:
O1: C2 120.9
C2: O1 120.9, O3 134.6, C5 147.9
O3: C2 134.6, O4 143.4
O4: O3 143.4, H15 98.1
C5: C2 147.9, C6 139.4, C14 139.3
C6: C5 139.4, C7 138.9, H16 107.8
C7: C6 138.9, C8 138.9, H17 108.0
C8: C7 138.9, C9 139.5, H18 108.1
C9: C8 139.5, C10 150.0, C14 138.9
C10: C9 150.0, N11 150.2, H19 108.4, H20 108.5
N11: C10 150.2, O12 121.8, O13 122.1
O12: N11 121.8
O13: N11 122.1
C14: C5 139.3, C9 138.9, H21 108.2

Double bonds: O1=C2, N11=O12
Aromatic bonds: C5:C6, C5:C14, C6:C7, C7:C8, C8:C9, C9:C14

SMILES: O=C(OO)c1cccc(C[N+](=O)[O-])c1